**Tautomers (calculated, isolated molecules, 298.15 K, ±3 kJ/mol)**

tautomer A	tautomer B	ΔH (A to B) (kJ/mol)	ΔG (A to B) (kJ/mol)
COP(=O)(CC(=O)CNC(C)=O)OC	COP(=O)(CC(=O)CN=C(C)O)OC	71	70
COP(=O)(CC(=O)CNC(C)=O)OC	C=C(O)NCC(=O)CP(=O)(OC)OC	120	123
COP(=O)(CC(=O)CNC(C)=O)OC	COP(=O)(CC(O)=CNC(C)=O)OC	28	27
COP(=O)(CC(=O)CNC(C)=O)OC	C=C(O)NCC(O)=CP(=O)(OC)OC	139	144
COP(=O)(OC)OCC(=O)CBr	COP(=O)(OC)OC=C(O)CBr	22	24
COP(=O)(OC)OCC(=O)CBr	COP(=O)(OC)OCC(O)=CBr	30	33
COP(=O)(OC)OCC(=O)Cc1ccccc1	COP(=O)(OC)OC=C(O)Cc1ccccc1	25	27
COP(=O)(OC)OCC(=O)Cc1ccccc1	COP(=O)(OC)OCC(O)=Cc1ccccc1	13	16
COc1ccc(CC(=O)CC2CC2)cc1	COc1ccc(C=C(O)CC2CC2)cc1	34	35
COc1ccc(CC(=O)CC2CC2)cc1	COc1ccc(CC(O)=CC2CC2)cc1	38	38